# Conformers, computed (isolated molecules, atoms numbered as in the SMILES, hydrogens last, from a machine-learned potential, ±0.004 eV)

## C#C[C@H]1CCN(Cc2ccccc2)C1

conformer	shape	relative energy (eV)
1	C5-N6-C7-C8 -65°; N6-C7-C8-C9 126°	0.000
2	C5-N6-C7-C8 -176°; N6-C7-C8-C9 55°	0.000
3	C5-N6-C7-C8 66°; N6-C7-C8-C9 -129°	0.030
4	C5-N6-C7-C8 175°; N6-C7-C8-C9 -49°	0.031
5	C5-N6-C7-C8 62°; N6-C7-C8-C9 -89°	0.053

## CN(C)[C@]1(C=O)CCCCN1

conformer	shape	relative energy (eV)
1	C1-N2-C4-C5 -172°; N2-C4-C5-O6 -135°; N2 on C4 equatorial; C5 on C4 axial	0.000
2	C1-N2-C4-C5 163°; N2-C4-C5-O6 108°; N2 on C4 equatorial; C5 on C4 axial	0.026
3	C1-N2-C4-C5 48°; N2-C4-C5-O6 90°; N2 on C4 equatorial; C5 on C4 axial	0.114
4	C1-N2-C4-C5 167°; N2-C4-C5-O6 116°	0.174
5	C1-N2-C4-C5 178°; N2-C4-C5-O6 -94°; N2 on C4 equatorial; C5 on C4 axial	0.196

## CS/C=C/OC(F)(F)F

conformer	shape	relative energy (eV)
1	C1-S2-C3-C4 126°; C3-C4-O5-C6 -1°; C4-O5-C6-F7 -60°	0.000
2	C1-S2-C3-C4 177°; C3-C4-O5-C6 -178°; C4-O5-C6-F7 -60°	0.025